Calculated heats of reaction (gas phase, 298.15 K, ±0.02 to 0.05 eV)

| reaction | reaction enthalpy (eV) |
| --- | --- |
| CCc1ccnc(OC2CCCC3CCCCCC32)n1 + ClCl -> CCc1nc(OC2CCCC3CCCCCC32)ncc1Cl + Cl | -1.182 |
| CCc1ccnc(OC2CCCC3CCCCCC32)n1 + O[N+](=O)[O-] -> CCc1cc([N+](=O)[O-])nc(OC2CCCC3CCCCCC32)n1 + O | -1.220 |
| CCc1ccnc(OC2CCCC3CCCCCC32)n1 + ClCl -> CCc1cc(Cl)nc(OC2CCCC3CCCCCC32)n1 + Cl | -1.371 |
| CCc1ccnc(OC2CCCC3CCCCCC32)n1 + ClCl -> CCc1ccnc(OC2CCC(Cl)C3CCCCCC23)n1 + Cl | -1.423 |
| CCc1ccnc(OC2CCCC3CCCCCC32)n1 + O[N+](=O)[O-] -> CCc1nc(OC2CCCC3CCCCCC32)ncc1[N+](=O)[O-] + O | -1.125 |
| CCc1ccnc(OC2CCCC3CCCCCC32)n1 + ClCl -> CCc1ccnc(OC2C(Cl)CCC3CCCCCC32)n1 + Cl | -1.336 |
| C#CCC(C)(C)F + C -> C#CCC + CC(C)F | 0.320 |
| C#CCC(C)(C)F + [H][H] -> C=CCC(C)(C)F | -1.724 |
| C#CCC(C)(C)F + C -> C#CC + CC(C)(C)F | 0.077 |
| C#CCC(C)(C)F + ClCl -> C#CC(Cl)C(C)(C)F + Cl | -1.063 |
| C#CCC(C)(C)F + ClCl -> C#CCC(C)(F)CCl + Cl | -1.142 |